Bond dissociation enthalpies of N#Cc1ccc2ccc(C(=O)O)cc2n1 (calculated, isolated molecules, 298.15 K, ±3 kJ/mol):

{"bond": "C-C", "radicals_formed": "[C]#N + O=C(O)c1ccc2cc[c]nc2c1", "bond_dissociation_enthalpy_kj_per_mol": 521.1}
{"bond": "C-C", "radicals_formed": "N#Cc1ccc2cc[c]cc2n1 + O=[C]O", "bond_dissociation_enthalpy_kj_per_mol": 444.6}
{"bond": "C-O", "radicals_formed": "N#Cc1ccc2ccc([C]=O)cc2n1 + hydroxyl radical, [OH]", "bond_dissociation_enthalpy_kj_per_mol": 460.1}
{"bond": "C-H", "radicals_formed": "N#Cc1[c]cc2ccc(C(=O)O)cc2n1 + hydrogen atom, [H]", "bond_dissociation_enthalpy_kj_per_mol": 480.6}
{"bond": "C-H", "radicals_formed": "N#Cc1c[c]c2ccc(C(=O)O)cc2n1 + hydrogen atom, [H]", "bond_dissociation_enthalpy_kj_per_mol": 474.6}
{"bond": "C-H", "radicals_formed": "N#Cc1ccc2[c]cc(C(=O)O)cc2n1 + hydrogen atom, [H]", "bond_dissociation_enthalpy_kj_per_mol": 475.4}
{"bond": "C-H", "radicals_formed": "N#Cc1ccc2c[c]c(C(=O)O)cc2n1 + hydrogen atom, [H]", "bond_dissociation_enthalpy_kj_per_mol": 481.1}
{"bond": "O-H", "radicals_formed": "N#Cc1ccc2ccc(C([O])=O)cc2n1 + hydrogen atom, [H]", "bond_dissociation_enthalpy_kj_per_mol": 462.6}
{"bond": "C-H", "radicals_formed": "N#Cc1ccc2ccc(C(=O)O)[c]c2n1 + hydrogen atom, [H]", "bond_dissociation_enthalpy_kj_per_mol": 487.9}